Conformers of CN(c1cnc(C(F)F)cn1)c1c(F)ccc([C@H](O)C(=O)O)c1Cl, calculated (gas phase, atoms numbered as in the SMILES, hydrogens last, ±0.4 kJ/mol)

| conformer | shape | energy above the lowest (kJ/mol) |
| --- | --- | --- |
| 1 | C1-N2-C3-C4 179°; N5-C6-C7-F8 -146°; C1-N2-C12-C13 -79°; C16-C17-C18-O19 33°; C17-C18-O19-H34 -126°; hydrogen bond O19-H···O21 2.03 Å | 0.00 |
| 2 | C1-N2-C3-C4 179°; N5-C6-C7-F8 92°; C1-N2-C12-C13 102°; C16-C17-C18-O19 34°; C17-C18-O19-H34 -127°; hydrogen bond O19-H···O21 2.03 Å | 1.77 |
| 3 | C1-N2-C3-C4 179°; N5-C6-C7-F8 -98°; C1-N2-C12-C13 104°; C16-C17-C18-O19 -112°; C17-C18-O19-H34 -134°; hydrogen bond O19-H···O21 2.07 Å | 4.52 |
| 4 | C1-N2-C3-C4 179°; N5-C6-C7-F8 91°; C1-N2-C12-C13 -101°; C16-C17-C18-O19 -110°; C17-C18-O19-H34 -135°; hydrogen bond O19-H···O21 2.07 Å | 5.97 |
| 5 | C1-N2-C3-C4 -171°; N5-C6-C7-F8 -96°; C1-N2-C12-C13 61°; C16-C17-C18-O19 -111°; C17-C18-O19-H34 -75° | 13.59 |